# Proton affinities, calculated (isolated molecules, 298.15 K, from a machine-learned potential, ±2 kJ/mol)

## NCc1cnc(C2CC2)nc1

ion formed: atom, proton affinity (kJ/mol)
NCc1cnc(C2CC2)[nH+]c1: N, 945
[NH3+]Cc1cnc(C2CC2)nc1: N, 898

## NCc1cnc(CN)nc1

NCc1cnc(CN)[nH+]c1: N, 972
NCc1cnc(C[NH3+])nc1: N, 955
NCc1ncc(C[NH3+])cn1: N, 889